Calculated electron affinities of radicals (gas phase, 298.15 K, ±0.6 kcal/mol)

radical	anion	electron affinity (kcal/mol)
[CH2]C(=O)Oc1cccc2ccc(C(F)(F)F)cc12	[CH2-]C(=O)Oc1cccc2ccc(C(F)(F)F)cc12	57.9
[CH2]C(=O)Oc1cccc2ccc(C)cc12	[CH2-]C(=O)Oc1cccc2ccc(C)cc12	52.2
[CH2]C(=O)Oc1cccc2ccc(C3CC3)cc12	[CH2-]C(=O)Oc1cccc2ccc(C3CC3)cc12	51.9
[CH2]C(=O)Oc1cccc2ccc(C=O)cc12	[CH2-]C(=O)Oc1cccc2ccc(C=O)cc12	59.2
[CH2]C(=O)Oc1cccc2ccc(CN)cc12	[CH2-]C(=O)Oc1cccc2ccc(CN)cc12	53.6
CC(=O)Oc1cccc2ccc(C[NH])cc12	CC(=O)Oc1cccc2ccc(C[NH-])cc12	29.4
[CH2]C(=O)Oc1cccc2ccc(CO)cc12	[CH2-]C(=O)Oc1cccc2ccc(CO)cc12	54.9
CC(=O)Oc1cccc2ccc(C[O])cc12	CC(=O)Oc1cccc2ccc(C[O-])cc12	55.0
[CH2]C(=O)Oc1cccc2ccc(F)cc12	[CH2-]C(=O)Oc1cccc2ccc(F)cc12	54.9
[CH2]C(=O)Oc1cccc2ccc(N(C)C)cc12	[CH2-]C(=O)Oc1cccc2ccc(N(C)C)cc12	51.9
[CH2]C(=O)Oc1cccc2ccc(S(C)(=O)=O)cc12	[CH2-]C(=O)Oc1cccc2ccc(S(C)(=O)=O)cc12	59.7
[CH2]S(=O)(=O)c1ccc2cccc(OC(C)=O)c2c1	[CH2-]S(=O)(=O)c1ccc2cccc(OC(C)=O)c2c1	58.1
[CH2]C(=O)c1ccc2cccc(Br)c2c1	[CH2-]C(=O)c1ccc2cccc(Br)c2c1	51.9
[CH2]C(=O)c1ccc2cccc(C#N)c2c1	[CH2-]C(=O)c1ccc2cccc(C#N)c2c1	54.3
[CH2]C(=O)c1ccc2cccc(C(C)=O)c2c1	[CH2-]C(=O)c1ccc2cccc(C(C)=O)c2c1	53.0
[CH2]C(=O)c1cccc2ccc(C(C)=O)cc12	[CH2-]C(=O)c1cccc2ccc(C(C)=O)cc12	56.8